Conformers (calculated, isolated molecules, atoms numbered as in the SMILES, hydrogens last, machine-learned potential, ±0.004 eV)

C#C[C@@H]1C[C@@H]2C[C@H](N(C)C)[C@H](C)C[C@H]2CO1:

{"conformer": "1", "shape": "C6-C7-N8-C9 177°; C2 on C3 equatorial; C6 on C5 equatorial; C13 on C14 equatorial; C4 on C5 equatorial; N8 on C7 equatorial; C12 on C11 axial; C15 on C14 equatorial", "energy_above_the_lowest_ev": 0.000}
{"conformer": "2", "shape": "C6-C7-N8-C9 90°; C2 on C3 equatorial; C6 on C5 equatorial; C13 on C14 equatorial; C4 on C5 equatorial; N8 on C7 equatorial; C12 on C11 axial; C15 on C14 equatorial", "energy_above_the_lowest_ev": 0.089}
{"conformer": "3", "shape": "C6-C7-N8-C9 -49°; C2 on C3 equatorial; C6 on C5 equatorial; C13 on C14 equatorial; C4 on C5 equatorial; N8 on C7 equatorial; C12 on C11 axial; C15 on C14 equatorial", "energy_above_the_lowest_ev": 0.104}
{"conformer": "4", "shape": "C6-C7-N8-C9 57°", "energy_above_the_lowest_ev": 0.224}

C[C@@](N)(O)c1ccc(C#N)cc1:

{"conformer": "1", "shape": "C1-C2-N3-H16 61°; C1-C2-O4-H18 -180°; C1-C2-C5-C6 -88°", "energy_above_the_lowest_ev": 0.000}
{"conformer": "2", "shape": "C1-C2-N3-H16 174°; C1-C2-O4-H18 -53°; C1-C2-C5-C6 77°", "energy_above_the_lowest_ev": 0.017}
{"conformer": "3", "shape": "C1-C2-N3-H16 -45°; C1-C2-O4-H18 -78°; C1-C2-C5-C6 -111°", "energy_above_the_lowest_ev": 0.048}
{"conformer": "4", "shape": "C1-C2-N3-H16 59°; C1-C2-O4-H18 -175°; C1-C2-C5-C6 113°", "energy_above_the_lowest_ev": 0.087}
{"conformer": "5", "shape": "C1-C2-N3-H16 -70°; C1-C2-O4-H18 -171°; C1-C2-C5-C6 -16°", "energy_above_the_lowest_ev": 0.107}

C[Si](C)(C)NC(=O)O:

{"conformer": "1", "shape": "C1-Si2-N5-C6 180°; Si2-N5-C6-O7 0°; N5-C6-O8-H19 -180°", "energy_above_the_lowest_ev": 0.000}
{"conformer": "2", "shape": "C1-Si2-N5-C6 -180°; Si2-N5-C6-O7 180°; N5-C6-O8-H19 180°", "energy_above_the_lowest_ev": 0.050}
{"conformer": "3", "shape": "C1-Si2-N5-C6 180°; Si2-N5-C6-O7 0°; N5-C6-O8-H19 0°", "energy_above_the_lowest_ev": 0.305}

Cc1ccc([C@@](N)(C#N)COC(F)(F)F)cc1:

{"conformer": "1", "shape": "C4-C5-C6-N7 -142°; C5-C6-N7-H23 -178°; C5-C6-C10-O11 179°; C6-C10-O11-C12 -178°; C10-O11-C12-F13 -179°", "energy_above_the_lowest_ev": 0.000}
{"conformer": "2", "shape": "C4-C5-C6-N7 -150°; C5-C6-N7-H23 -178°; C5-C6-C10-O11 179°; C6-C10-O11-C12 177°; C10-O11-C12-F13 -60°", "energy_above_the_lowest_ev": 0.001}
{"conformer": "3", "shape": "C4-C5-C6-N7 -144°; C5-C6-N7-H23 53°; C5-C6-C10-O11 -64°; C6-C10-O11-C12 175°; C10-O11-C12-F13 -61°", "energy_above_the_lowest_ev": 0.070}
{"conformer": "4", "shape": "C4-C5-C6-N7 -147°; C5-C6-N7-H23 176°; C5-C6-C10-O11 59°; C6-C10-O11-C12 -178°; C10-O11-C12-F13 60°", "energy_above_the_lowest_ev": 0.122}
{"conformer": "5", "shape": "C4-C5-C6-N7 31°; C5-C6-N7-H23 -69°; C5-C6-C10-O11 65°; C6-C10-O11-C12 -179°; C10-O11-C12-F13 -61°", "energy_above_the_lowest_ev": 0.131}

C[C@@H]1N[C@@H](NCO)[C@H](NC(=O)c2ccccc2S(C)(=O)=O)CO1:

{"conformer": "1", "shape": "N3-C4-N5-C6 -61°; C4-N5-C6-O7 72°; N5-C6-O7-H33 -54°; C4-C8-N9-C10 66°; C8-N9-C10-O11 -173°; C1 on C2 equatorial; N5 on C4 axial; N9 on C8 axial; hydrogen bond O7-H···N3 2.08 Å", "energy_above_the_lowest_ev": 0.000}
{"conformer": "2", "shape": "N3-C4-N5-C6 -146°; C4-N5-C6-O7 -71°; N5-C6-O7-H33 79°; C4-C8-N9-C10 80°; C8-N9-C10-O11 -3°; C1 on C2 equatorial; N5 on C4 axial; N9 on C8 axial; hydrogen bond O7-H···O11 2.01 Å", "energy_above_the_lowest_ev": 0.215}
{"conformer": "3", "shape": "N3-C4-N5-C6 -57°; C4-N5-C6-O7 -169°; N5-C6-O7-H33 50°; C4-C8-N9-C10 -20°; C8-N9-C10-O11 8°; C1 on C2 equatorial; N5 on C4 axial; N9 on C8 axial; hydrogen bond N3-H···O11 2.03 Å; hydrogen bond N9-H···O21 1.95 Å", "energy_above_the_lowest_ev": 0.252}
{"conformer": "4", "shape": "N3-C4-N5-C6 54°; C4-N5-C6-O7 -68°; N5-C6-O7-H33 59°; C4-C8-N9-C10 -171°; C8-N9-C10-O11 -4°; C1 on C2 axial; N5 on C4 equatorial; N9 on C8 equatorial; hydrogen bond O7-H···N3 2.11 Å", "energy_above_the_lowest_ev": 0.308}
{"conformer": "5", "shape": "N3-C4-N5-C6 -101°; C4-N5-C6-O7 -89°; N5-C6-O7-H33 61°; C4-C8-N9-C10 -42°; C8-N9-C10-O11 -2°; C1 on C2 axial; N5 on C4 equatorial; N9 on C8 equatorial; hydrogen bond O7-H···O11 2.04 Å; hydrogen bond N9-H···O21 1.85 Å", "energy_above_the_lowest_ev": 0.324}

C[C@@H]1N[C@H](NCO)[C@H](NC(=O)c2ccccc2S(C)(=O)=O)CO1:

{"conformer": "1", "shape": "N3-C4-N5-C6 176°; C4-N5-C6-O7 -172°; N5-C6-O7-H33 -70°; C4-C8-N9-C10 112°; C8-N9-C10-O11 6°; C1 on C2 equatorial; N5 on C4 equatorial; N9 on C8 axial; hydrogen bond O7-H···O21 2.08 Å", "energy_above_the_lowest_ev": 0.000}
{"conformer": "2", "shape": "N3-C4-N5-C6 177°; C4-N5-C6-O7 92°; N5-C6-O7-H33 -67°; C4-C8-N9-C10 124°; C8-N9-C10-O11 -10°; C1 on C2 equatorial; N5 on C4 equatorial; N9 on C8 axial; hydrogen bond O7-H···O11 1.91 Å; hydrogen bond N9-H···O20 2.16 Å", "energy_above_the_lowest_ev": 0.222}
{"conformer": "3", "shape": "N3-C4-N5-C6 92°; C4-N5-C6-O7 -161°; N5-C6-O7-H33 41°; C4-C8-N9-C10 93°; C8-N9-C10-O11 0°; C1 on C2 equatorial; N5 on C4 equatorial; N9 on C8 axial; hydrogen bond N5-H···O11 2.25 Å", "energy_above_the_lowest_ev": 0.262}
{"conformer": "4", "shape": "N3-C4-N5-C6 59°; C4-N5-C6-O7 -86°; N5-C6-O7-H33 61°; C4-C8-N9-C10 -158°; C8-N9-C10-O11 -9°; hydrogen bond O7-H···N3 2.14 Å", "energy_above_the_lowest_ev": 0.279}
{"conformer": "5", "shape": "N3-C4-N5-C6 177°; C4-N5-C6-O7 -74°; N5-C6-O7-H33 160°; C4-C8-N9-C10 155°; C8-N9-C10-O11 -5°; C1 on C2 equatorial; N5 on C4 equatorial; N9 on C8 axial; hydrogen bond N9-H···O21 1.93 Å", "energy_above_the_lowest_ev": 0.280}